Calculated isomers of C9H15NSSi (gas phase, 298.15 K, machine-learned potential, ±0.2 kcal/mol):

| isomer | enthalpy above the lowest of these (kcal/mol) |
| --- | --- |
| C[Si](C)(C)/C=N/Cc1cccs1 | 0.0 |
| C[Si](C)(C)/C=N\Cc1cccs1 | 3.2 |